Deprotonation enthalpies (calculated, gas phase, 298.15 K, machine-learned potential, ±2 kJ/mol):

**NCNC(=O)CC(=O)O**

| ion formed | atom | deprotonation enthalpy (kJ/mol) |
| --- | --- | --- |
| NCNC(=O)CC(=O)[O-] | O | 1377 |
| NC[N-]C(=O)CC(=O)O | N | 1406 |
| NCNC(=O)[CH-]C(=O)O | C | 1415 |

**NCNC(=O)CCO**

| ion formed | atom | deprotonation enthalpy (kJ/mol) |
| --- | --- | --- |
| NC[N-]C(=O)CCO | N | 1456 |
| NCNC(=O)[CH-]CO | C | 1529 |
| [NH-]CNC(=O)CCO | N | 1581 |